Acidities, computed (isolated molecules, 298.15 K, ±0.02 eV)

OCc1nsnc1F

ion formed	atom	deprotonation enthalpy (eV)
[O-]Cc1nsnc1F	O	15.680

OCn1ccnc1

ion formed	atom	deprotonation enthalpy (eV)
[O-]Cn1ccnc1	O	15.354

OCn1ccnc1F

ion formed	atom	deprotonation enthalpy (eV)
[O-]Cn1ccnc1F	O	15.183

ON=C(O)C1CNCO1

ion formed	atom	deprotonation enthalpy (eV)
[O-]C(=NO)C1CNCO1	O	14.543

ON=CC1C2CCCC12

ion formed	atom	deprotonation enthalpy (eV)
[O-]N=CC1C2CCCC12	O	15.841